Computed geometry (gas phase, Å, at the energy minimum)

**Nc1cc(CN[C@]2(O)CC[C@@H](F)O2)c2nncnc2n1, C11H13FN6O2**

33
Nc1cc(CN[C@]2(O)CC[C@@H](F)O2)c2nncnc2n1 C11H13FN6O2
C -2.977 0.815 2.738
C -1.316 -1.445 -1.128
C -1.900 0.216 0.465
C 1.619 0.024 0.320
N -1.857 -3.718 -0.582
H -3.416 1.128 3.675
N -2.463 1.820 1.996
C -1.309 -0.130 -0.794
H -0.875 -1.781 -2.058
C 3.071 0.116 0.781
H 0.933 0.343 1.104
C 1.575 1.049 -0.815
N -3.001 -0.473 2.455
H -2.368 -4.363 -0.007
C -2.445 -0.808 1.278
H 1.337 -0.968 -0.019
O 2.444 2.078 -0.362
H -1.516 1.625 -1.967
C -0.721 0.932 -1.694
O 2.077 0.415 -1.953
N 0.356 1.731 -1.136
H -1.624 -3.986 -1.517
F 4.623 1.467 -0.420
H 3.727 2.206 1.182
N -1.918 1.505 0.845
N -2.442 -2.113 0.927
H 0.028 2.265 -0.342
C 3.489 1.526 0.368
H 3.702 -0.591 0.250
H -0.367 0.454 -2.605
H 2.240 1.111 -2.599
H 3.191 -0.042 1.850
C -1.896 -2.410 -0.233

Rotational constants (GHz): 0.567, 0.226, 0.197

**C[C@H]1CNCC[C@@H]1OC(=O)N1CCCCC1, C12H22N2O2**

38
C[C@H]1CNCC[C@@H]1OC(=O)N1CCCCC1 C12H22N2O2
C -1.331 -2.111 1.705
H 2.165 2.295 -1.377
C -0.417 -2.345 -1.017
H 1.924 -3.431 1.313
H 0.661 3.694 -2.771
H -1.571 1.528 0.206
H 0.005 -2.921 -1.841
C -2.265 -2.250 0.513
H 2.329 2.631 1.054
H 1.108 3.911 0.980
H 0.101 4.546 -1.342
H -1.784 -1.491 2.479
H 0.703 -1.499 2.129
O 1.869 0.392 1.388
C -0.850 2.316 0.017
C 1.452 2.981 0.519
H 2.490 3.998 -1.067
H -2.543 -1.249 0.152
C 0.758 0.723 1.029
H -3.179 -2.762 0.814
C 0.462 3.578 -1.706
H -1.230 3.239 0.464
N -1.599 -3.040 -0.517
C 0.621 -2.207 0.094
C -0.001 -1.500 1.299
H -0.664 -1.343 -1.399
H -2.236 -3.218 -1.280
H -1.557 2.827 -1.951
H -0.315 1.577 -1.921
H 1.431 -1.568 -0.263
C 1.210 -3.553 0.498
N 0.402 1.988 0.681
O -0.291 -0.127 0.957
C -0.621 2.528 -1.475
C 1.742 3.211 -0.959
H 1.735 -4.001 -0.345
H 0.433 -4.247 0.811
H -1.145 -3.098 2.128

Rotational constants (GHz): 0.986, 0.314, 0.290